Calculated bond dissociation enthalpies (gas phase, 298.15 K, some bonds left out, machine-learned potential, ±0.02 eV):

O=C(Cc1ccncc1)C(=O)Cc1ccncc1

| bond | radicals formed | bond dissociation enthalpy (eV) |
| --- | --- | --- |
| C-C | O=[C]C(=O)Cc1ccncc1 + [CH2]c1ccncc1 | 3.259 |
| C-C | [CH2]C(=O)C(=O)Cc1ccncc1 + [c]1ccncc1 | 4.229 |
| C-C | O=[C]Cc1ccncc1 + O=[C]Cc1ccncc1 | 3.363 |
| C-H | O=C([CH]c1ccncc1)C(=O)Cc1ccncc1 + [H] | 3.753 |
| C-H | O=C(Cc1[c]cncc1)C(=O)Cc1ccncc1 + [H] | 4.944 |
| C-H | O=C(Cc1c[c]ncc1)C(=O)Cc1ccncc1 + [H] | 4.654 |

O=C(O)CC(=O)C(=O)CC1CC1

| bond | radicals formed | bond dissociation enthalpy (eV) |
| --- | --- | --- |
| C-O | O=[C]CC(=O)C(=O)CC1CC1 + [OH] | 4.747 |
| C-C | O=[C]O + [CH2]C(=O)C(=O)CC1CC1 | 3.665 |
| C-C | [CH2]C(=O)O + O=[C]C(=O)CC1CC1 | 3.396 |
| C-C | O=[C]CC(=O)O + O=[C]CC1CC1 | 3.274 |
| C-C | O=[C]C(=O)CC(=O)O + [CH2]C1CC1 | 3.506 |
| C-C | [CH2]C(=O)C(=O)CC(=O)O + [CH]1CC1 | 3.985 |
| O-H | [O]C(=O)CC(=O)C(=O)CC1CC1 + [H] | 4.816 |
| C-H | O=C(O)[CH]C(=O)C(=O)CC1CC1 + [H] | 4.137 |
| C-H | O=C(O)CC(=O)C(=O)[CH]C1CC1 + [H] | 3.720 |
| C-H | O=C(O)CC(=O)C(=O)C[C]1CC1 + [H] | 4.631 |
| C-H | O=C(O)CC(=O)C(=O)CC1[CH]C1 + [H] | 4.720 |

O=C(O)CC(=O)C(=O)CCCl

| bond | radicals formed | bond dissociation enthalpy (eV) |
| --- | --- | --- |
| C-O | O=[C]CC(=O)C(=O)CCCl + [OH] | 4.768 |
| C-C | O=[C]O + [CH2]C(=O)C(=O)CCCl | 3.652 |
| C-C | [CH2]C(=O)O + O=[C]C(=O)CCCl | 3.442 |
| C-C | O=[C]CC(=O)O + O=[C]CCCl | 3.282 |
| C-C | O=[C]C(=O)CC(=O)O + [CH2]CCl | 3.584 |
| C-C | [CH2]C(=O)C(=O)CC(=O)O + [CH2]Cl | 3.527 |
| C-Cl | [CH2]CC(=O)C(=O)CC(=O)O + [Cl] | 3.633 |
| O-H | [O]C(=O)CC(=O)C(=O)CCCl + [H] | 4.847 |
| C-H | O=C(O)[CH]C(=O)C(=O)CCCl + [H] | 4.159 |
| C-H | O=C(O)CC(=O)C(=O)[CH]CCl + [H] | 3.992 |
| C-H | O=C(O)CC(=O)C(=O)C[CH]Cl + [H] | 4.252 |

O=C(O)CC(=O)C(=O)Cc1ccc(Cl)cc1

| bond | radicals formed | bond dissociation enthalpy (eV) |
| --- | --- | --- |
| C-O | O=[C]CC(=O)C(=O)Cc1ccc(Cl)cc1 + [OH] | 4.746 |
| C-C | O=[C]O + [CH2]C(=O)C(=O)Cc1ccc(Cl)cc1 | 3.642 |
| C-C | [CH2]C(=O)O + O=[C]C(=O)Cc1ccc(Cl)cc1 | 3.409 |
| C-C | O=[C]CC(=O)O + O=[C]Cc1ccc(Cl)cc1 | 3.295 |
| C-C | O=[C]C(=O)CC(=O)O + [CH2]c1ccc(Cl)cc1 | 3.075 |
| C-C | [CH2]C(=O)C(=O)CC(=O)O + Clc1cc[c]cc1 | 4.182 |
| C-Cl | O=C(O)CC(=O)C(=O)Cc1cc[c]cc1 + [Cl] | 4.216 |
| O-H | [O]C(=O)CC(=O)C(=O)Cc1ccc(Cl)cc1 + [H] | 4.822 |
| C-H | O=C(O)[CH]C(=O)C(=O)Cc1ccc(Cl)cc1 + [H] | 4.117 |
| C-H | O=C(O)CC(=O)C(=O)[CH]c1ccc(Cl)cc1 + [H] | 3.551 |
| C-H | O=C(O)CC(=O)C(=O)Cc1[c]cc(Cl)cc1 + [H] | 4.914 |
| C-H | O=C(O)CC(=O)C(=O)Cc1c[c]c(Cl)cc1 + [H] | 4.965 |

O=CCC(=O)C(=O)CO

| bond | radicals formed | bond dissociation enthalpy (eV) |
| --- | --- | --- |
| C-C | [CH]=O + [CH2]C(=O)C(=O)CO | 3.237 |
| C-C | [CH2]C=O + O=[C]C(=O)CO | 3.321 |
| C-C | O=[C]CC=O + O=[C]CO | 3.291 |
| C-C | O=[C]C(=O)CC=O + [CH2]O | 3.499 |
| C-O | [CH2]C(=O)C(=O)CC=O + [OH] | 3.790 |
| C-H | O=[C]CC(=O)C(=O)CO + [H] | 3.903 |
| C-H | O=C[CH]C(=O)C(=O)CO + [H] | 4.061 |
| C-H | O=CCC(=O)C(=O)[CH]O + [H] | 3.371 |
| O-H | [O]CC(=O)C(=O)CC=O + [H] | 4.763 |

C#CCC(=O)C(=O)O

| bond | radicals formed | bond dissociation enthalpy (eV) |
| --- | --- | --- |
| C-C | [C]#C + [CH2]C(=O)C(=O)O | 4.990 |
| C-C | C#C[CH2] + O=[C]C(=O)O | 3.221 |
| C-C | C#CC[C]=O + O=[C]O | 3.509 |
| C-O | C#CCC(=O)[C]=O + [OH] | 4.632 |
| C-H | [C]#CCC(=O)C(=O)O + [H] | 5.810 |
| C-H | C#C[CH]C(=O)C(=O)O + [H] | 3.599 |

C=C(C)CC(=O)C(=O)O

| bond | radicals formed | bond dissociation enthalpy (eV) |
| --- | --- | --- |
| C-C | C=[C]CC(=O)C(=O)O + [CH3] | 4.383 |
| C-C | C=[C]C + [CH2]C(=O)C(=O)O | 3.939 |
| C-C | [CH2]C(=C)C + O=[C]C(=O)O | 3.228 |
| C-C | C=C(C)C[C]=O + O=[C]O | 3.497 |
| C-O | C=C(C)CC(=O)[C]=O + [OH] | 4.641 |
| C-H | [CH]=C(C)CC(=O)C(=O)O + [H] | 4.870 |
| C-H | [CH2]C(=C)CC(=O)C(=O)O + [H] | 3.850 |
| C-H | C=C(C)[CH]C(=O)C(=O)O + [H] | 3.476 |

CC#CCC(=O)C(=O)O

| bond | radicals formed | bond dissociation enthalpy (eV) |
| --- | --- | --- |
| C-C | [CH3] + [C]#CCC(=O)C(=O)O | 5.501 |
| C-C | [C]#CC + [CH2]C(=O)C(=O)O | 4.992 |
| C-C | [CH2]C#CC + O=[C]C(=O)O | 3.238 |
| C-C | CC#CC[C]=O + O=[C]O | 3.513 |
| C-O | CC#CCC(=O)[C]=O + [OH] | 4.616 |
| C-H | [CH2]C#CCC(=O)C(=O)O + [H] | 3.970 |
| C-H | CC#C[CH]C(=O)C(=O)O + [H] | 3.520 |